Computed geometry (gas phase, Å, at the energy minimum)

43
C19H20N2O2
H 3.150 -4.306 0.268
C 1.950 -1.718 -2.156
H -0.263 -3.726 -0.390
H 3.058 -1.640 -0.294
H -0.297 2.215 3.123
H 0.215 -1.188 0.436
C 3.237 -1.880 -1.347
H -4.768 5.359 0.678
H 3.968 -1.153 -1.701
N 0.213 -1.033 -0.556
C -0.884 1.061 -0.027
C -3.374 4.810 2.263
C -3.549 5.621 3.423
H 1.183 -3.125 0.392
C -3.473 3.756 0.125
H 2.031 -2.316 -3.067
H -0.111 -2.239 -2.191
H -2.325 1.818 -1.385
N -2.718 5.298 4.375
C 0.754 -3.379 -0.583
C -0.750 2.115 2.147
H 4.862 -3.264 -1.069
O -0.639 0.215 -2.237
C -3.961 4.706 0.975
C -2.347 3.971 2.630
C 0.662 -2.111 -1.430
C -2.402 2.881 0.502
H 3.568 -5.350 -1.071
C -1.907 1.909 -0.391
C 3.076 -4.408 -0.819
C -1.808 2.972 1.787
H 1.822 -0.687 -2.485
H 3.957 -3.490 -2.549
H -3.891 3.644 -0.866
H 1.468 -4.542 -2.268
H -4.245 6.424 3.599
C 3.851 -3.273 -1.481
H 1.217 -5.457 -0.801
C 1.595 -4.507 -1.182
C -0.298 1.175 1.253
C -0.431 0.056 -1.043
O -1.938 4.239 3.882
H 0.539 0.547 1.529
SMILES: O=C(NC1CCCCCC1)c1ccc2c(ccc3cnoc32)c1

39
C16H19N3O
C -2.636 0.531 3.917
H 0.823 1.041 0.757
C -0.291 0.464 4.455
H 2.577 -1.167 -0.978
C -1.582 0.659 4.856
C 1.528 -1.302 -1.254
H 3.010 0.336 -4.664
C -2.361 0.194 2.573
H 2.787 2.135 -3.145
H 2.675 1.120 -0.961
H -1.842 0.906 5.875
H 3.505 -0.313 -3.118
C 1.418 -1.969 -2.625
C -0.679 -0.334 0.751
H -0.069 0.056 -1.758
H 1.175 1.605 -3.564
C -0.004 0.151 3.105
C -4.713 0.322 2.285
C 1.595 -1.050 -3.837
N 0.407 0.290 0.237
C 2.078 1.315 -3.020
H -5.618 0.257 1.699
H 1.024 -0.013 2.811
H 0.521 0.547 5.164
N -3.898 0.752 4.389
H 1.848 -1.671 -4.698
H 0.445 -2.457 -2.698
N -4.915 0.651 3.588
C 1.747 1.215 -1.535
H 1.090 -1.973 -0.517
H 1.277 2.154 -1.229
C 2.640 0.056 -3.676
C 0.833 0.059 -1.139
H 2.165 -2.764 -2.667
O -1.343 -1.133 0.105
C -1.002 0.018 2.171
C -3.482 0.084 1.731
H 0.640 -0.578 -4.082
H -3.373 -0.194 0.695
SMILES: O=C(NC1CCCCCC1)c1cccc2nnccc12

35
C14H19NO
C 2.968 -1.299 1.347
H 3.910 -0.560 3.132
H 0.841 -1.392 1.503
H -0.757 -0.881 0.132
H 2.177 -0.761 3.257
C -4.464 -0.195 -0.717
C 1.591 1.476 1.489
C -3.083 -0.122 -0.580
H 3.693 1.477 1.862
C 1.587 -1.418 0.702
O -0.126 0.633 -2.540
C 2.794 1.084 2.346
H -2.215 0.297 -3.817
C 2.973 -0.410 2.592
H 3.298 -2.296 1.644
N -0.197 -0.345 -0.506
H 2.799 1.143 -0.254
H 0.670 1.057 1.907
H -5.086 -0.311 0.159
H -6.118 -0.158 -2.084
H -4.687 0.150 -4.080
C -5.044 -0.104 -1.978
H 1.212 1.756 -0.631
C -2.272 0.042 -1.703
C -0.778 0.140 -1.631
C 1.745 1.067 0.024
H 2.725 1.583 3.315
C 1.250 -0.338 -0.324
H -2.652 -0.159 0.412
C -2.860 0.148 -2.962
H 1.689 -0.604 -1.288
C -4.239 0.070 -3.100
H 1.477 2.560 1.539
H 3.699 -0.939 0.618
H 1.479 -2.388 0.214
SMILES: O=C(NC1CCCCCC1)c1ccccc1

34
C13H18N2O
H -0.186 1.894 1.060
H 1.544 3.482 -1.876
H -0.417 2.453 -1.197
H -0.793 -0.355 -0.696
H 1.243 0.009 1.841
C 2.553 -0.015 0.109
O -1.459 0.113 2.330
C 1.732 2.711 -1.127
H 2.055 1.520 1.523
H 3.123 -0.745 0.687
H -4.852 -3.390 2.059
C -4.142 -2.975 1.357
H -3.058 -3.243 -1.831
C 1.555 0.677 1.038
C 0.472 1.856 -0.990
C -1.469 -0.332 1.190
N -0.687 0.111 0.192
H 4.351 0.396 -1.001
H 3.999 1.547 0.269
C -2.399 -1.449 0.794
C 0.275 1.186 0.370
C -3.143 -2.892 -0.812
H 2.025 -0.587 -0.661
H 3.739 2.597 -1.889
H 0.505 1.083 -1.764
H 1.942 3.238 -0.192
C 2.954 1.907 -1.572
C -4.069 -3.457 0.057
C 3.541 0.958 -0.532
H 2.673 1.334 -2.461
H -3.287 -1.526 2.731
N -2.319 -1.903 -0.461
H -4.714 -4.254 -0.285
C -3.288 -1.950 1.738
SMILES: O=C(NC1CCCCCC1)c1ccccn1

35
C12H17F2N3O
H -2.023 -2.144 -1.104
N -4.652 -1.172 0.292
H 2.100 -1.564 1.217
N -0.167 -0.323 0.385
N -4.020 -1.978 -0.594
C 4.049 0.270 -0.935
H -0.179 -1.059 -0.298
H 3.755 2.393 -0.797
H 1.444 0.726 -1.887
H 3.749 0.553 1.193
H -6.431 -1.982 -0.313
C -3.810 -0.346 0.953
O -1.392 0.971 1.779
C -2.746 -1.640 -0.485
C 3.625 -0.233 0.444
C 1.858 1.582 -1.345
H 1.993 -1.239 -0.498
H 1.060 0.444 1.834
F -6.648 -0.106 0.369
H 1.512 2.469 -1.877
C -2.550 -0.616 0.475
H 3.842 -0.522 -1.662
F -6.345 -1.796 1.678
C 2.195 -0.772 0.472
C 1.317 1.626 0.083
C -6.056 -1.312 0.454
H 4.302 -1.039 0.733
C -1.333 0.084 0.940
C 3.385 1.561 -1.404
H 1.999 2.218 0.698
C 1.113 0.266 0.759
H 3.710 1.760 -2.427
H 5.131 0.417 -0.944
H -4.143 0.360 1.693
H 0.357 2.141 0.121
SMILES: O=C(NC1CCCCCC1)c1cnn(C(F)F)c1

30
C10H15N3OS
C -1.753 -2.399 1.089
H -2.186 -0.893 -1.369
C -2.473 -0.426 -0.423
C 2.549 1.937 -1.710
H 4.935 3.713 -0.600
H -3.349 0.189 -0.639
H -0.006 -0.980 -0.782
C -1.327 0.487 0.007
H -1.371 -0.952 2.616
N 3.261 2.415 -0.718
H -1.253 1.300 -0.715
C 0.367 -0.931 1.339
O 0.768 0.645 -2.560
H 1.703 1.048 0.416
H 0.759 -0.181 2.033
H -3.356 -1.034 1.440
C 1.385 1.014 -1.572
C -0.789 -1.661 2.022
S 3.096 2.481 -3.227
H 1.184 -1.630 1.145
H -1.209 -2.849 0.253
H -2.203 -3.226 1.639
H -0.357 -2.364 2.735
N 4.303 3.368 -2.549
N 1.121 0.655 -0.307
H -3.646 -2.129 0.106
C -2.881 -1.506 0.574
H -1.524 0.939 0.984
C 4.231 3.212 -1.246
C 0.021 -0.242 0.022
SMILES: O=C(NC1CCCCCC1)c1ncns1